**Geometry (calculated, isolated molecules, Å, at the energy minimum)**

**CN(C)[C@@H]1CC[C@H]2CCNC[C@@H]2O1, C10H20N2O**

Rotational constants (GHz): 1.641, 0.489, 0.416

33
CN(C)[C@@H]1CC[C@H]2CCNC[C@@H]2O1 C10H20N2O
C 0.04 -2.92 1.73
C 0.79 0.71 -1.09
H -0.26 -3.79 2.30
N 0.37 3.28 0.10
H 0.83 -3.22 1.05
H -0.31 -2.53 -1.59
H 1.47 4.07 -1.48
H -0.62 -0.21 -2.43
H -1.94 -1.34 2.62
H -0.48 2.25 1.71
H 1.75 0.44 -0.62
H -1.80 -1.03 -0.33
H 1.07 -2.00 -0.62
H 0.44 -2.17 2.42
C 0.11 -1.69 -1.03
H 1.05 -0.70 -2.72
C -0.84 -1.34 0.10
H -2.48 -3.02 2.44
N -1.11 -2.43 0.98
C 0.25 2.08 0.92
H 0.58 4.08 0.68
H 0.05 2.27 -2.38
H -3.07 -1.78 1.33
H -1.18 1.19 -0.39
C -0.20 0.93 0.04
C 1.38 3.13 -0.94
C 0.98 2.00 -1.87
O -0.32 -0.22 0.85
H 1.75 1.86 -2.64
H 1.20 1.80 1.40
H 2.37 2.90 -0.51
C -2.20 -2.12 1.90
C 0.32 -0.47 -1.93

**CN(C)[C@@H]1CC[C@@H]2CSC[C@@H]([C@@H](O)c3nnn[nH]3)C[C@]21N, C13H24N6OS**

Rotational constants (GHz): 0.418, 0.192, 0.163

45
CN(C)[C@@H]1CC[C@@H]2CSC[C@@H]([C@@H](O)c3nnn[nH]3)C[C@]21N C13H24N6OS
C 0.87 -0.82 1.59
N -2.74 3.59 -2.05
C 0.08 0.66 -0.27
O -0.66 2.73 -3.33
C -0.94 -1.64 0.23
H -0.54 -3.23 -1.16
C -1.29 -2.46 -1.00
H -1.76 -0.95 0.43
N 1.35 -1.46 -0.70
H 4.24 -0.71 1.82
C 0.35 -0.79 0.13
H 3.26 -1.96 1.05
H 3.24 -1.78 2.81
H 0.20 -0.18 2.16
H -2.41 0.23 -1.33
C 3.29 -1.24 1.86
C -1.78 2.98 -1.33
H 0.32 2.94 -1.51
H 3.29 1.17 2.80
C -1.65 0.16 -2.11
H -0.87 -3.61 1.20
N 2.22 -0.26 1.72
H 0.11 2.37 -3.78
H 1.36 -2.92 1.58
H 0.43 0.59 -2.38
H 1.56 1.50 2.64
C -0.76 -2.56 1.47
C -0.37 0.91 -1.70
H 0.68 -2.38 3.11
C -0.54 2.42 -1.95
H -0.67 1.08 0.41
H -2.76 3.77 -3.04
H -2.25 -2.95 -0.83
H 1.04 -1.50 -1.66
H -2.06 0.61 -3.01
H 2.13 0.27 3.79
N -2.15 2.98 -0.07
N -3.36 3.60 -0.04
H -1.53 -2.34 2.21
H 2.20 -0.91 -0.67
C 0.63 -2.26 2.03
S -1.39 -1.56 -2.58
H 1.01 1.22 -0.09
C 2.30 0.71 2.80
N -3.72 3.97 -1.22